**Acidities, calculated (gas phase, 298.15 K, ±2 kJ/mol)**

**CC#CCCCC=O**

| ion formed | atom | deprotonation enthalpy (kJ/mol) |
| --- | --- | --- |
| CC#CCC[CH-]C=O | C | 1513 |

**CC#CCCCO**

| ion formed | atom | deprotonation enthalpy (kJ/mol) |
| --- | --- | --- |
| CC#CCCC[O-] | O | 1564 |

**CC#CCCC[N+](=O)[O-]**

| ion formed | atom | deprotonation enthalpy (kJ/mol) |
| --- | --- | --- |
| CC#CCC[CH-][N+](=O)[O-] | C | 1479 |

**CC(=O)CCCCC(C)(C)C**

| ion formed | atom | deprotonation enthalpy (kJ/mol) |
| --- | --- | --- |
| CC(=O)[CH-]CCCC(C)(C)C | C | 1525 |
| [CH2-]C(=O)CCCCC(C)(C)C | C | 1530 |

**CC(=O)CCCCC(C)=O**

| ion formed | atom | deprotonation enthalpy (kJ/mol) |
| --- | --- | --- |
| [CH2-]C(=O)CCCCC(C)=O | C | 1510 |
| CC(=O)[CH-]CCCC(C)=O | C | 1510 |

**CC(=O)CCCCC(C)C**

| ion formed | atom | deprotonation enthalpy (kJ/mol) |
| --- | --- | --- |
| CC(=O)[CH-]CCCC(C)C | C | 1529 |
| [CH2-]C(=O)CCCCC(C)C | C | 1533 |

**CC(=O)CCCCC(F)(F)F**

| ion formed | atom | deprotonation enthalpy (kJ/mol) |
| --- | --- | --- |
| CC(=O)[CH-]CCCC(F)(F)F | C | 1495 |
| [CH2-]C(=O)CCCCC(F)(F)F | C | 1510 |